# Enthalpies of homolysis, computed (isolated molecules, 298.15 K, some bonds left out, ±0.02 eV)

## C#CCCCC(Cl)c1ccco1

bond: radicals formed, enthalpy of homolysis (eV)
- C-H: [C]#CCCCC(Cl)c1ccco1 + [H], 5.773
- C-C: [C]#C + [CH2]CCC(Cl)c1ccco1, 5.432
- C-H: C#CCCCC(Cl)c1[c]cco1 + [H], 5.214
- C-H: C#CCCCC(Cl)c1c[c]co1 + [H], 5.206
- C-H: C#CCCCC(Cl)c1cc[c]o1 + [H], 5.199
- C-C: C#CCCC[CH]Cl + [c]1ccco1, 4.708
- C-H: C#CC[CH]CC(Cl)c1ccco1 + [H], 4.330
- C-H: C#CCC[CH]C(Cl)c1ccco1 + [H], 4.274
- C-C: C#CC[CH2] + [CH2]C(Cl)c1ccco1, 3.951
- C-H: C#C[CH]CCC(Cl)c1ccco1 + [H], 3.848
- C-H: C#CCCC[C](Cl)c1ccco1 + [H], 3.603
- C-C: C#C[CH2] + [CH2]CC(Cl)c1ccco1, 3.430
- C-C: C#CCC[CH2] + Cl[CH]c1ccco1, 3.300
- C-Cl: C#CCCC[CH]c1ccco1 + [Cl], 2.993

## COc1ccc(CC(=O)N=[N+]=[N-])cc1

- C-H: COc1c[c]c(CC(=O)N=[N+]=[N-])cc1 + [H], 4.893
- C-H: COc1[c]cc(CC(=O)N=[N+]=[N-])cc1 + [H], 4.886
- C-O: C[O] + [N-]=[N+]=NC(=O)Cc1cc[c]cc1, 4.426
- C-C: COc1cc[c]cc1 + [CH2]C(=O)N=[N+]=[N-], 4.272
- C-H: [CH2]Oc1ccc(CC(=O)N=[N+]=[N-])cc1 + [H], 4.237
- C-H: COc1ccc([CH]C(=O)N=[N+]=[N-])cc1 + [H], 3.523
- C-N: COc1ccc(C[C]=O)cc1 + [N]=[N+]=[N-], 3.398
- C-C: [CH2]c1ccc(OC)cc1 + [N-]=[N+]=N[C]=O, 3.341
- C-O: [CH3] + [N-]=[N+]=NC(=O)Cc1ccc([O])cc1, 2.818

## C#Cc1cccnc1Cl

- C-C: [C]#C + Clc1[c]cccn1, 6.066
- C-H: [C]#Cc1cccnc1Cl + [H], 5.730
- C-H: C#Cc1c[c]cnc1Cl + [H], 4.956
- C-H: C#Cc1[c]ccnc1Cl + [H], 4.935
- C-H: C#Cc1cc[c]nc1Cl + [H], 4.708
- C-Cl: C#Cc1[c]nccc1 + [Cl], 4.015

## CC(=O)Nc1ccc(Cl)[nH]1

- C-H: CC(=O)Nc1c[c]c(Cl)[nH]1 + [H], 5.239
- C-H: CC(=O)Nc1[c]cc(Cl)[nH]1 + [H], 5.208
- C-N: CC([NH])=O + Clc1cc[c][nH]1, 5.149
- C-Cl: CC(=O)Nc1cc[c][nH]1 + [Cl], 4.409
- C-H: [CH2]C(=O)Nc1ccc(Cl)[nH]1 + [H], 4.221
- C-C: [CH3] + O=[C]Nc1ccc(Cl)[nH]1, 3.937
- N-H: CC(=O)[N]c1ccc(Cl)[nH]1 + [H], 3.544
- N-H: CC(=O)NC1=CC=C(Cl)[N]1 + [H], 3.492
- C-N: C[C]=O + [NH]c1ccc(Cl)[nH]1, 3.219

## C#CCCc1cccc(CN)c1

- C-H: [C]#CCCc1cccc(CN)c1 + [H], 5.772
- C-C: [C]#C + [CH2]Cc1cccc(CN)c1, 5.448
- C-H: C#CCCc1cc[c]c(CN)c1 + [H], 4.887
- C-H: C#CCCc1[c]ccc(CN)c1 + [H], 4.886
- C-H: C#CCCc1[c]c(CN)ccc1 + [H], 4.877
- C-H: C#CCCc1c[c]cc(CN)c1 + [H], 4.874
- C-C: C#CC[CH2] + NCc1c[c]ccc1, 4.494
- N-H: C#CCCc1cccc(C[NH])c1 + [H], 4.359
- C-C: C#CCCc1c[c]ccc1 + [CH2]N, 4.126
- C-H: C#C[CH]Cc1cccc(CN)c1 + [H], 3.883
- C-H: C#CC[CH]c1cccc(CN)c1 + [H], 3.862
- C-H: C#CCCc1cccc([CH]N)c1 + [H], 3.476
- C-N: C#CCCc1cccc([CH2])c1 + [NH2], 3.171
- C-C: C#C[CH2] + [CH2]c1cccc(CN)c1, 2.890

## COC(=O)NC(c1cc(C(F)F)ncn1)S(C)(=O)=O

- C-H: COC(=O)NC(c1[c]c(C(F)F)ncn1)S(C)(=O)=O + [H], 5.072
- N-H: COC(=O)[N]C(c1cc(C(F)F)ncn1)S(C)(=O)=O + [H], 4.821
- C-H: COC(=O)NC(c1cc(C(F)F)n[c]n1)S(C)(=O)=O + [H], 4.772
- C-F: COC(=O)NC(c1cc([CH]F)ncn1)S(C)(=O)=O + [F], 4.616
- C-H: [CH2]S(=O)(=O)C(NC(=O)OC)c1cc(C(F)F)ncn1 + [H], 4.534
- C-N: CO[C]=O + CS(=O)(=O)C([NH])c1cc(C(F)F)ncn1, 4.475
- C-O: C[O] + CS(=O)(=O)C(N[C]=O)c1cc(C(F)F)ncn1, 4.394
- C-C: COC(=O)NC(c1c[c]ncn1)S(C)(=O)=O + F[CH]F, 4.350
- C-H: [CH2]OC(=O)NC(c1cc(C(F)F)ncn1)S(C)(=O)=O + [H], 4.326
- C-H: COC(=O)NC(c1cc([C](F)F)ncn1)S(C)(=O)=O + [H], 4.074
- C-C: COC(=O)N[CH]S(C)(=O)=O + FC(F)c1c[c]ncn1, 4.045
- C-N: COC([NH])=O + CS(=O)(=O)[CH]c1cc(C(F)F)ncn1, 4.000
- C-O: [CH3] + CS(=O)(=O)C(NC([O])=O)c1cc(C(F)F)ncn1, 3.893
- C-H: COC(=O)N[C](c1cc(C(F)F)ncn1)S(C)(=O)=O + [H], 3.870
- C-S: COC(=O)N[CH]c1cc(C(F)F)ncn1 + C[S](=O)=O, 2.147

## CC([SiH3])=NO

- Si-H: CC([SiH2])=NO + [H], 3.926
- C-C: [CH3] + ON=[C][SiH3], 3.884
- C-Si: C[C]=NO + [SiH3], 3.875
- C-H: [CH2]C([SiH3])=NO + [H], 3.801
- O-H: CC([SiH3])=N[O] + [H], 3.621
- N-O: CC(=[N])[SiH3] + [OH], 2.574

## CCCc1cnc2ccc(B(O)O)c(C(O)NC(C)=O)c2c1C

- C-B: CCCc1cnc2cc[c]c(C(O)NC(C)=O)c2c1C + O[B]O, 4.981
- C-H: CCCc1cnc2[c]cc(B(O)O)c(C(O)NC(C)=O)c2c1C + [H], 4.980
- C-H: CCCc1cnc2c[c]c(B(O)O)c(C(O)NC(C)=O)c2c1C + [H], 4.837
- O-H: CCCc1cnc2ccc(B([O])O)c(C(O)NC(C)=O)c2c1C + [H], 4.820
- C-H: CCCc1[c]nc2ccc(B(O)O)c(C(O)NC(C)=O)c2c1C + [H], 4.599
- O-H: CCCc1cnc2ccc(B(O)O)c(C([O])NC(C)=O)c2c1C + [H], 4.572
- C-H: [CH2]CCc1cnc2ccc(B(O)O)c(C(O)NC(C)=O)c2c1C + [H], 4.418
- C-C: [CH2]CC + CC(=O)NC(O)c1c(B(O)O)ccc2nc[c]c(C)c12, 4.373
- C-H: C[CH]Cc1cnc2ccc(B(O)O)c(C(O)NC(C)=O)c2c1C + [H], 4.278
- C-H: [CH2]C(=O)NC(O)c1c(B(O)O)ccc2ncc(CCC)c(C)c12 + [H], 4.274
- C-N: CCCc1cnc2ccc(B(O)O)c(C([NH])O)c2c1C + C[C]=O, 4.171
- C-C: CCCc1cnc2ccc(B(O)O)c(C(O)N[C]=O)c2c1C + [CH3], 3.906
- C-H: CC[CH]c1cnc2ccc(B(O)O)c(C(O)NC(C)=O)c2c1C + [H], 3.899
- C-C: CCCc1[c]c2c(C(O)NC(C)=O)c(B(O)O)ccc2nc1 + [CH3], 3.877
- C-C: [CH3] + [CH2]Cc1cnc2ccc(B(O)O)c(C(O)NC(C)=O)c2c1C, 3.875
- C-H: [CH2]c1c(CCC)cnc2ccc(B(O)O)c(C(O)NC(C)=O)c12 + [H], 3.801
- C-C: CCCc1cnc2ccc(B(O)O)[c]c2c1C + CC(=O)N[CH]O, 3.630
- C-O: CCCc1cnc2ccc(B(O)O)c([CH]NC(C)=O)c2c1C + [OH], 3.605
- C-N: CCCc1cnc2ccc(B(O)O)c([CH]O)c2c1C + CC([NH])=O, 3.599
- C-H: CCCc1cnc2ccc(B(O)O)c([C](O)NC(C)=O)c2c1C + [H], 3.329
- C-C: [CH2]C + [CH2]c1cnc2ccc(B(O)O)c(C(O)NC(C)=O)c2c1C, 3.268